**Conformers (calculated, gas phase, atoms numbered as in the SMILES, hydrogens last, ±0.004 eV)**

C/C(=N\c1nc(S(N)(=O)=O)cs1)[C@@H]1CC[C@](Cl)(C#N)CC1:

conformer	shape	relative energy (eV)
1	C2-N3-C4-N5 -34°; N5-C6-S7-N8 -63°; C6-S7-N8-H25 115°; C1-C2-C13-C14 -171°; C2 on C13 equatorial; Cl17 on C16 equatorial; C18 on C16 axial	0.000
2	C2-N3-C4-N5 34°; N5-C6-S7-N8 179°; C6-S7-N8-H25 118°; C1-C2-C13-C14 -65°; C2 on C13 equatorial; Cl17 on C16 equatorial; C18 on C16 axial	0.074
3	C2-N3-C4-N5 -47°; N5-C6-S7-N8 -58°; C6-S7-N8-H25 65°; C1-C2-C13-C14 -162°	0.232
4	C2-N3-C4-N5 -38°; N5-C6-S7-N8 -63°; C6-S7-N8-H25 114°; C1-C2-C13-C14 -172°	0.243

C/C(=N\c1nc(S(N)(=O)=O)cs1)[C@@H]1CC[C@@](Cl)(C#N)CC1:

conformer	shape	relative energy (eV)
1	C2-N3-C4-N5 -50°; N5-C6-S7-N8 -59°; C6-S7-N8-H25 64°; C1-C2-C13-C14 -175°; C2 on C13 equatorial; Cl17 on C16 axial; C18 on C16 equatorial	0.000
2	C2-N3-C4-N5 -35°; N5-C6-S7-N8 -63°; C6-S7-N8-H25 115°; C1-C2-C13-C14 -172°; C2 on C13 equatorial; Cl17 on C16 axial; C18 on C16 equatorial	0.037
3	C2-N3-C4-N5 -45°; N5-C6-S7-N8 -64°; C6-S7-N8-H25 113°; C1-C2-C13-C14 -82°; C2 on C13 equatorial; Cl17 on C16 axial; C18 on C16 equatorial	0.040
4	C2-N3-C4-N5 -43°; N5-C6-S7-N8 -65°; C6-S7-N8-H25 -114°; C1-C2-C13-C14 53°; C2 on C13 equatorial; Cl17 on C16 axial; C18 on C16 equatorial	0.053

CN(C)[C@H]1SC[C@H]2CSCC[C@]21/C=N/O:

conformer	shape	relative energy (eV)
1	C1-N2-C4-S5 -35°; C11-C12-C13-N14 -128°; C13-N14-O15-H33 -179°; C6 on C7 axial; C13 on C12 axial; C4 on C12 equatorial	0.000
2	C1-N2-C4-S5 -38°; C11-C12-C13-N14 9°; C13-N14-O15-H33 -180°; C6 on C7 axial; C13 on C12 axial; C4 on C12 equatorial	0.043
3	C1-N2-C4-S5 53°; C11-C12-C13-N14 -3°; C13-N14-O15-H33 180°; C6 on C7 axial; C13 on C12 axial; C4 on C12 equatorial	0.065
4	C1-N2-C4-S5 161°; C11-C12-C13-N14 6°; C13-N14-O15-H33 179°; C6 on C7 axial; C13 on C12 axial; C4 on C12 equatorial	0.114
5	C1-N2-C4-S5 162°; C11-C12-C13-N14 -149°; C13-N14-O15-H33 -179°; C6 on C7 axial; C13 on C12 axial; C4 on C12 equatorial	0.123

CN(C)[C@H]1SC[C@H]2CSCC[C@@]21/C=N/O:

conformer	shape	relative energy (eV)
1	C1-N2-C4-S5 -54°; C11-C12-C13-N14 1°; C13-N14-O15-H33 -180°; C6 on C7 equatorial; C13 on C12 axial; C4 on C12 equatorial	0.000
2	C1-N2-C4-S5 -66°; C11-C12-C13-N14 -3°; C13-N14-O15-H33 -179°; C6 on C7 equatorial; C13 on C12 axial; C4 on C12 equatorial	0.105
3	C1-N2-C4-S5 180°; C11-C12-C13-N14 1°; C13-N14-O15-H33 -180°; C6 on C7 equatorial; C13 on C12 axial; C4 on C12 equatorial	0.105

CN(C)[C@H]1SC[C@@H]2CSCC[C@]21/C=N\O:

conformer	shape	relative energy (eV)
1	C1-N2-C4-S5 -54°; C11-C12-C13-N14 58°; C13-N14-O15-H33 179°; C6 on C7 equatorial; C13 on C12 axial; C4 on C12 equatorial	0.000
2	C1-N2-C4-S5 154°; C11-C12-C13-N14 57°; C13-N14-O15-H33 179°; C6 on C7 equatorial; C13 on C12 axial; C4 on C12 equatorial	0.122
3	C1-N2-C4-S5 -53°; C11-C12-C13-N14 -140°; C13-N14-O15-H33 -179°; C6 on C7 equatorial; C13 on C12 axial; C4 on C12 equatorial	0.205
4	C1-N2-C4-S5 -57°; C11-C12-C13-N14 -46°; C13-N14-O15-H33 180°; C6 on C7 equatorial; C13 on C12 axial; C4 on C12 equatorial	0.280

CC(=O)n1cc(/N=C/N2C[C@H]3[C@H]4CCS[C@H]4N[C@@H]3S2)c(P(C)C)n1:

conformer	shape	relative energy (eV)
1	C1-C2-N4-C5 179°; C5-C6-N7-C8 39°; N7-C8-N9-C10 17°; C6-C20-P21-C22 -169°	0.000
2	C1-C2-N4-C5 180°; C5-C6-N7-C8 41°; N7-C8-N9-C10 17°; C6-C20-P21-C22 -67°	0.000
3	C1-C2-N4-C5 -179°; C5-C6-N7-C8 -135°; N7-C8-N9-C10 25°; C6-C20-P21-C22 -107°	0.016
4	C1-C2-N4-C5 180°; C5-C6-N7-C8 41°; N7-C8-N9-C10 -175°; C6-C20-P21-C22 -64°	0.082
5	C1-C2-N4-C5 179°; C5-C6-N7-C8 40°; N7-C8-N9-C10 -173°; C6-C20-P21-C22 -52°	0.111